**Bond strengths, computed (gas phase, 298.15 K, some bonds left out, ±1.9 kJ/mol)**

C#Cc1cccc(NCC(=O)O)c1:

bond	radicals formed	bond dissociation enthalpy (kJ/mol)
C-N	C#Cc1cccc([NH])c1 + [CH2]C(=O)O	292.9
C-H	C#Cc1cccc(N[CH]C(=O)O)c1 + [H]	330.0
C-C	C#Cc1cccc(N[CH2])c1 + O=[C]O	351.1
N-H	C#Cc1cccc([N]CC(=O)O)c1 + [H]	372.9
C-N	C#Cc1c[c]ccc1 + [NH]CC(=O)O	423.5
C-O	C#Cc1cccc(NC[C]=O)c1 + [OH]	463.7
C-H	C#Cc1c[c]cc(NCC(=O)O)c1 + [H]	471.8
C-H	C#Cc1cc[c]c(NCC(=O)O)c1 + [H]	473.6
C-H	C#Cc1[c]c(NCC(=O)O)ccc1 + [H]	477.2
C-H	C#Cc1[c]ccc(NCC(=O)O)c1 + [H]	481.3
C-H	[C]#Cc1cccc(NCC(=O)O)c1 + [H]	544.2
C-C	[C]#C + O=C(O)CNc1c[c]ccc1	584.4

O=c1ccoc(F)c1:

bond	radicals formed	bond dissociation enthalpy (kJ/mol)
C-H	O=c1c[c]oc(F)c1 + [H]	479.6
C-H	O=c1[c]coc(F)c1 + [H]	490.4
C-H	O=c1[c]c(F)occ1 + [H]	497.0
C-F	O=c1c[c]occ1 + [F]	535.7

C=CCC(N)CCl:

bond	radicals formed	bond dissociation enthalpy (kJ/mol)
C-C	[CH2]C=C + N[CH]CCl	278.7
C-C	C=CC[CH]N + [CH2]Cl	345.9
C-H	C=C[CH]C(N)CCl + [H]	361.4
C-N	C=CC[CH]CCl + [NH2]	362.3
C-Cl	[CH2]C(N)CC=C + [Cl]	364.4
C-H	C=CC[C](N)CCl + [H]	374.6
C-H	C=CCC(N)[CH]Cl + [H]	411.9
C-C	[CH]=C + [CH2]C(N)CCl	423.8
N-H	C=CCC([NH])CCl + [H]	424.4
C-H	C=[C]CC(N)CCl + [H]	451.9
C-H	[CH]=CCC(N)CCl + [H]	466.5

C=C(O)CN:

bond	radicals formed	bond dissociation enthalpy (kJ/mol)
C-N	[CH2]C(=C)O + [NH2]	315.7
C-H	C=C(O)[CH]N + [H]	342.8
O-H	C=C([O])CN + [H]	361.8
C-C	C=[C]O + [CH2]N	403.7
N-H	C=C(O)C[NH] + [H]	423.0
C-O	C=[C]CN + [OH]	465.7
C-H	[CH]=C(O)CN + [H]	480.0

N#CC(O)C(=O)OCBr:

bond	radicals formed	bond dissociation enthalpy (kJ/mol)
C-Br	[CH2]OC(=O)C(O)C#N + [Br]	283.4
C-C	N#C[CH]O + O=[C]OCBr	324.2
C-H	N#C[C](O)C(=O)OCBr + [H]	328.7
C-O	N#C[CH]C(=O)OCBr + [OH]	342.6
C-O	N#CC(O)C([O])=O + [CH2]Br	379.8
C-C	[C]#N + O=C([CH]O)OCBr	405.1
C-O	N#CC(O)[C]=O + [O]CBr	409.9
C-H	N#CC(O)C(=O)O[CH]Br + [H]	420.2
O-H	N#CC([O])C(=O)OCBr + [H]	469.5

C1CCC(C2CO2)C1:

bond	radicals formed	bond dissociation enthalpy (kJ/mol)
C-C	[CH]1CCCC1 + [CH]1CO1	387.8
C-H	C1CC[C](C2CO2)C1 + [H]	388.0
C-H	[CH]1CCC(C2CO2)C1 + [H]	403.1
C-H	[CH]1CCCC1C1CO1 + [H]	404.2
C-H	C1CCC([C]2CO2)C1 + [H]	427.2
C-H	[CH]1OC1C1CCCC1 + [H]	433.0